# Bonds broken and formed, calculated (isolated molecules, 298.15 K, bond dissociation enthalpies in kJ/mol, from a machine-learned potential, ±2 kJ/mol)

C[Si](C)(C)C=CC=CBr + N -> C[Si](C)(C)C=CN + C=CBr
Broken: C-C in C[Si](C)(C)C=CC=CBr 467.2, N-H in N 448.6
Formed: C-N in C[Si](C)(C)C=CN 422.9, C-H in C=CBr 460.6
ΔH = 915.8 - 883.5 = 32.3 kJ/mol